Distorted molecules, computed positions (Å) and forces (eV/Å, ±0.009). Atoms in the order of the SMILES, hydrogens last

N#CCc1ccc([N+](=O)[O-])s1:

Energy above the relaxed shape: 0.725 eV

atom  x (Å)   y (Å)   z (Å)   Fx (eV/Å)  Fy (eV/Å)  Fz (eV/Å)
N1    -3.037  0.568   2.516   0.149      0.054      0.219
C2    -2.380  1.045   1.694   -0.205     -0.023     -0.750
C3    -1.655  1.545   0.512   -0.186     -2.344     -0.733
C4    -0.531  0.447   0.106   -3.077     3.719      0.676
C5    -0.265  -0.716  0.710   1.618      -1.122     -0.207
C6    0.890   -1.319  0.104   -1.345     2.677      -1.242
C7    1.308   -0.498  -0.976  1.374      -4.970     2.483
N8    2.455   -0.897  -1.746  0.103      2.871      -1.277
O9    2.742   -0.016  -2.588  0.124      -0.785     0.077
O10   3.098   -1.894  -1.547  -0.241     -0.681     0.411
S11   0.452   0.875   -1.188  -0.402     1.597      -0.885
H12   -2.393  1.716   -0.315  0.578      -0.541     0.627
H13   -1.308  2.520   0.735   1.042      0.768      0.224
H14   -0.771  -1.112  1.560   -0.340     -0.095     0.367
H15   1.321   -2.198  0.465   0.809      -1.124     0.012

COP(=O)(OC)OCC(N)=O:

Energy above the relaxed shape: 0.605 eV

atom  x (Å)   y (Å)   z (Å)   Fx (eV/Å)  Fy (eV/Å)  Fz (eV/Å)
C1    0.982   -0.013  -2.608  -0.029     -0.021     -0.008
O2    -0.241  0.413   -1.985  0.022      -0.018     -0.008
P3    -0.484  0.041   -0.484  0.104      0.258      0.357
O4    -0.180  -1.347  -0.127  0.013      -0.059     -0.019
O5    -1.963  0.485   -0.233  -0.055     -0.021     -0.008
C6    -3.021  -0.419  -0.591  0.005      0.020      0.007
O7    0.359   1.118   0.282   0.112      0.804      0.527
C8    0.455   1.238   1.752   -1.133     -9.789     -2.638
C9    1.666   0.386   2.268   -0.303     1.408      0.178
N10   2.023   -0.752  1.638   -0.385     0.222      -0.124
O11   2.232   0.844   3.242   0.232      -0.213     0.209
H12   1.118   -1.082  -2.465  0.009      0.007      -0.003
H13   1.821   0.534   -2.184  0.011      0.007      0.008
H14   0.882   0.217   -3.662  0.002      0.001      0.006
H15   -2.837  -1.397  -0.156  -0.005     -0.008     -0.003
H16   -3.089  -0.496  -1.674  -0.002     -0.002     -0.003
H17   -3.934  0.010   -0.194  0.002      -0.004     0.002
H18   0.523   2.150   2.026   0.503      6.190      1.608
H19   -0.456  0.677   2.148   0.939      1.195      -0.122
H20   2.758   -1.287  2.064   -0.025     0.028      0.072
H21   1.396   -1.193  0.978   -0.020     -0.005     -0.039

FC(F)[C@@H]1CC[C@@H]1C1CC1:

Energy above the relaxed shape: 0.405 eV

atom  x (Å)   y (Å)   z (Å)   Fx (eV/Å)  Fy (eV/Å)  Fz (eV/Å)
F1    -3.312  -0.514  0.403   0.906      0.645      -0.462
C2    -2.091  0.025   0.032   -0.166     0.553      1.863
F3    -1.980  1.280   0.745   -0.165     -1.978     -1.119
C4    -0.989  -0.933  0.428   0.543      1.037      0.298
C5    -0.665  -0.954  1.954   -0.333     0.190      -0.575
C6    0.568   -0.034  1.679   -0.690     0.097      1.703
C7    0.457   -0.345  0.215   0.519      -1.188     -1.865
C8    0.670   0.753   -0.790  1.569      -1.893     -0.698
C9    2.057   0.874   -1.409  -0.582     -0.561     0.046
C10   0.863   0.420   -2.256  1.220      -1.387     1.975
H11   -2.079  0.264   -1.018  -0.316     0.187      -0.274
H12   -1.176  -1.880  -0.061  -0.150     -0.123     -0.046
H13   -0.405  -1.957  2.255   0.156      -0.198     0.211
H14   -1.471  -0.572  2.578   0.200      0.006      0.128
H15   0.270   1.001   1.891   0.285      -0.214     -0.099
H16   1.469   -0.288  2.252   -0.102     0.159      -0.453
H17   1.148   -1.194  -0.091  -0.789     0.786      0.460
H18   0.198   1.643   -0.597  -1.073     1.957      0.496
H19   2.374   1.877   -1.621  0.439      0.111      0.136
H20   2.817   0.119   -1.093  -0.758     0.882      -0.492
H21   0.891   -0.634  -2.485  -0.242     -0.043     -0.190
H22   0.471   1.050   -2.984  -0.469     0.973      -1.043